Computed conformers (isolated molecules, atoms numbered as in the SMILES, hydrogens last, machine-learned potential, ±0.1 kcal/mol)

CS[C@@H]1COCO1:

| conformer | shape | energy above the lowest (kcal/mol) |
| --- | --- | --- |
| 1 | C1-S2-C3-C4 -178° | 0.00 |
| 2 | C1-S2-C3-C4 57° | 1.52 |
| 3 | C1-S2-C3-C4 66° | 1.89 |
| 4 | C1-S2-C3-C4 -74° | 4.16 |

FC(F)[C@@H]1COCO1:

| conformer | shape | energy above the lowest (kcal/mol) |
| --- | --- | --- |
| 1 | F1-C2-C4-C5 -64° | 0.00 |
| 2 | F1-C2-C4-C5 -65° | 0.11 |
| 3 | F1-C2-C4-C5 180° | 1.80 |
| 4 | F1-C2-C4-C5 175° | 2.52 |

FC[C@@H]1COCO1:

| conformer | shape | energy above the lowest (kcal/mol) |
| --- | --- | --- |
| 1 | F1-C2-C3-C4 -71° | 0.00 |
| 2 | F1-C2-C3-C4 53° | 0.70 |

N#C[C@@H]1COCO1:

| conformer | shape | energy above the lowest (kcal/mol) |
| --- | --- | --- |
| 1 | differs in other angles | 0.00 |
| 2 | differs in other angles | 0.56 |

Nc1ccc([C@@H]2COCO2)cc1:

| conformer | shape | energy above the lowest (kcal/mol) |
| --- | --- | --- |
| 1 | H13-N1-C2-C3 27°; C4-C5-C6-C7 74° | 0.00 |
| 2 | H13-N1-C2-C3 -27°; C4-C5-C6-C7 125° | 1.29 |

O=C(O)C[C@@H]1COCO1:

| conformer | shape | energy above the lowest (kcal/mol) |
| --- | --- | --- |
| 1 | O1-C2-O3-H10 0°; O1-C2-C4-C5 4°; C2-C4-C5-C6 -72° | 0.00 |
| 2 | O1-C2-O3-H10 0°; O1-C2-C4-C5 4°; C2-C4-C5-C6 -67° | 0.95 |
| 3 | O1-C2-O3-H10 0°; O1-C2-C4-C5 31°; C2-C4-C5-C6 -173° | 1.40 |
| 4 | O1-C2-O3-H10 -4°; O1-C2-C4-C5 87°; C2-C4-C5-C6 50° | 2.06 |